Calculated conformers (isolated molecules, atoms numbered as in the SMILES, hydrogens last, ±0.1 kcal/mol)

C=C[C@@H]1CCN(C)C(=O)C1:

conformer,shape,energy above the lowest (kcal/mol)
1,C1-C2-C3-C4 118°,0.00
2,C1-C2-C3-C4 -121°,0.15
3,C1-C2-C3-C4 1°,0.47
4,C1-C2-C3-C4 -118°,3.24
5,C1-C2-C3-C4 -115°,3.74

C[Si](C)(C)[C@@H]1CCC=C1C#N:

conformer,shape,energy above the lowest (kcal/mol)
1,C1-Si2-C5-C6 53°,0.00
2,C1-Si2-C5-C6 -169°,0.38

CC(=O)N/C=C/C[N+](=O)[O-]:

conformer,shape,energy above the lowest (kcal/mol)
1,C1-C2-N4-C5 178°; C2-N4-C5-C6 -178°; C5-C6-C7-N8 112°; C6-C7-N8-O9 -111°,0.00
2,C1-C2-N4-C5 0°; C2-N4-C5-C6 -179°; C5-C6-C7-N8 109°; C6-C7-N8-O9 76°,1.63
3,C1-C2-N4-C5 -177°; C2-N4-C5-C6 -1°; C5-C6-C7-N8 106°; C6-C7-N8-O9 -91°,1.74
4,C1-C2-N4-C5 178°; C2-N4-C5-C6 0°; C5-C6-C7-N8 1°; C6-C7-N8-O9 89°,2.73
5,C1-C2-N4-C5 0°; C2-N4-C5-C6 -180°; C5-C6-C7-N8 1°; C6-C7-N8-O9 90°,3.41

CC(=O)N/C=C\C[N+](=O)[O-]:

conformer,shape,energy above the lowest (kcal/mol)
1,C1-C2-N4-C5 -176°; C2-N4-C5-C6 -173°; C5-C6-C7-N8 -77°; C6-C7-N8-O9 82°; hydrogen bond N4-H···O9 2.07 Å,0.00
2,C1-C2-N4-C5 -3°; C2-N4-C5-C6 170°; C5-C6-C7-N8 79°; C6-C7-N8-O9 98°; hydrogen bond N4-H···O10 2.16 Å,2.85
3,C1-C2-N4-C5 169°; C2-N4-C5-C6 50°; C5-C6-C7-N8 140°; C6-C7-N8-O9 -124°,5.12

CP(C)C[C@@H](CO)[Si](C)(C)C:

conformer,shape,energy above the lowest (kcal/mol)
1,C1-P2-C4-C5 70°; P2-C4-C5-C6 59°; C4-C5-C6-O7 -74°; C5-C6-O7-H23 68°; C4-C5-Si8-C9 -63°,0.00
2,C1-P2-C4-C5 -164°; P2-C4-C5-C6 -63°; C4-C5-C6-O7 -55°; C5-C6-O7-H23 -60°; C4-C5-Si8-C9 -92°,1.94
3,C1-P2-C4-C5 -108°; P2-C4-C5-C6 70°; C4-C5-C6-O7 -56°; C5-C6-O7-H23 -47°; C4-C5-Si8-C9 -59°,2.05
4,C1-P2-C4-C5 -178°; P2-C4-C5-C6 80°; C4-C5-C6-O7 -172°; C5-C6-O7-H23 68°; C4-C5-Si8-C9 -60°,2.32

N#Cc1cc(-c2ccco2)on1:

conformer,shape,energy above the lowest (kcal/mol)
1,C4-C5-C6-C7 -179°,0.00
2,C4-C5-C6-C7 0°,1.70